**Reaction thermochemistry (calculated, isolated molecules, 298.15 K, machine-learned potential, ±0.03 eV)**

reaction                                                                    type                                                reaction enthalpy (eV)  Gibbs energy of reaction (eV)  log10 K
C=COCC=CC(=C)C + water, O ⇌ C=C(C)C=CCOC(C)O                                addition of water to the C=C bond                   -0.711                  -0.219                         3.7
C=COCC=CC(=C)C + hydrogen, [H][H] ⇌ C=C(C)C=CCOCC                           hydrogenation of the C=C bond                       -1.162                  -0.802                         13.6
C=COCC=CC(=C)C + hydrogen chloride, Cl ⇌ C=C(C)C=CCOCCCl                    addition of hydrogen chloride to the C=C bond       -0.429                  0.035                          -0.6
C=COCC=CC(=C)C + chlorine, ClCl ⇌ C=COCC=CC(=C)CCl + hydrogen chloride, Cl  chlorination of a saturated carbon                  -1.151                  -1.117                         18.9
C=COCC=CC(=O)O + water, O ⇌ O=C(O)C=CCOCCO                                  addition of water to the C=C bond                   -0.203                  0.271                          -4.6
C=COCC=CC(=O)O + methane, C ⇌ C=CCOC=C + acetic acid, CC(=O)O               exchange of groups with methane                     0.228                   0.121                          -2.0
C=COCC=CC(=O)O + hydrogen chloride, Cl ⇌ C=COCC(Cl)CC(=O)O                  addition of hydrogen chloride to the C=C bond       -0.603                  -0.131                         2.2
C=COCC=CC(=O)O + hydrogen bromide, Br ⇌ CC(Br)OCC=CC(=O)O                   addition of hydrogen bromide to the C=C bond        -0.824                  -0.353                         6.0
C=COCC=CC(C)=O + 1,3-butadiene, C=CC=C ⇌ CC(=O)C=CCOC1CC=CCC1               Diels-Alder reaction with 1,3-butadiene             -1.631                  -0.992                         16.8
C=COCC=CC(C)=O + water, O ⇌ C=COCCC(O)C(C)=O                                addition of water to the C=C bond                   -0.483                  0.022                          -0.4
C=COCC=CC(C)=O + hydrogen cyanide, C#N ⇌ C=COCC=CC(C)(O)C#N                 addition of hydrogen cyanide to the carbonyl group  -0.384                  0.121                          -2.0
C=COCC=CC(C)=O + methane, C ⇌ C=COCC=CC + acetaldehyde, CC=O                exchange of groups with methane                     0.437                   0.346                          -5.8